## Conformers of CC[SiH2]OCBr (computed, gas phase, atoms numbered as in the SMILES, hydrogens last, from a machine-learned potential, ±0.1 kcal/mol)

| conformer | shape | ΔE (kcal/mol) |
| --- | --- | --- |
| 1 | C1-C2-Si3-O4 -52°; C2-Si3-O4-C5 -87°; Si3-O4-C5-Br6 75° | 0.00 |
| 2 | C1-C2-Si3-O4 -174°; C2-Si3-O4-C5 -95°; Si3-O4-C5-Br6 71° | 0.35 |
| 3 | C1-C2-Si3-O4 -59°; C2-Si3-O4-C5 178°; Si3-O4-C5-Br6 -180° | 2.83 |
| 4 | C1-C2-Si3-O4 180°; C2-Si3-O4-C5 180°; Si3-O4-C5-Br6 -180° | 3.14 |